Computed positions (Å) and forces (kJ/mol/Å, ±0.9), distorted molecules. Atoms in the order of the SMILES, hydrogens last

C=C/C=C(\C#CC)C(=O)COC:

Energy above the relaxed shape: 1015.0 kJ/mol

24
positions, forces
C 4.260 0.348 0.939 -22.8 101.8 -67.0
C 3.125 0.628 0.408 -629.2 -508.2 142.6
C 1.865 -0.318 0.659 34.3 -145.7 172.9
C 0.596 -0.394 0.186 243.7 757.0 -608.0
C 0.234 0.765 -0.885 24.9 -219.4 125.0
C -0.185 1.419 -1.823 171.1 -165.8 59.4
C -0.306 2.335 -2.895 -668.8 -80.3 278.0
C -0.475 -1.204 0.379 881.7 -555.9 1194.0
O -0.169 -1.915 1.568 -152.0 77.2 -459.4
C -1.713 -1.016 0.181 -922.2 -21.2 -1010.3
O -2.722 -1.949 0.398 393.3 -321.2 -648.5
C -3.059 -1.669 1.516 -768.4 55.8 1686.7
H 4.894 1.037 0.593 335.8 199.4 -79.7
H 4.581 -0.440 1.473 43.5 -222.5 209.4
H 2.858 1.133 -0.416 2.4 296.3 -229.0
H 1.812 -1.159 1.399 144.5 69.1 -18.7
H 0.115 3.169 -2.637 266.0 468.9 140.9
H -0.197 2.229 -3.869 100.0 -183.8 -407.0
H -1.454 2.637 -2.807 180.4 -28.2 -47.5
H -1.786 -1.329 -1.056 90.7 149.6 157.6
H -2.172 -0.064 0.083 19.3 123.8 42.8
H -3.825 -0.909 1.649 36.3 154.9 -62.9
H -2.424 -1.598 2.577 -27.1 -11.3 -328.4
H -3.970 -2.367 2.217 222.7 9.6 -242.7

C#C/C=C\[C@H](OC=C)Oc1ccccc1:

Energy above the relaxed shape: 273.7 kJ/mol

27
positions, forces
C 0.326 -2.520 2.836 48.0 -277.7 -40.5
C 0.185 -1.336 2.941 -31.6 264.9 -13.0
C -0.045 0.128 3.102 118.7 -396.6 -149.1
C 0.267 1.054 2.238 215.1 -355.0 -304.3
C 0.899 0.813 0.852 86.3 -345.9 209.6
O 2.218 1.377 0.824 -647.6 248.1 735.5
C 2.993 1.137 -0.061 9.4 -652.0 -1014.7
C 2.707 0.284 -1.198 194.0 186.2 221.6
O 0.135 1.318 -0.111 -76.3 138.2 -147.8
C -0.734 0.519 -0.809 -27.8 331.2 -184.3
C -1.278 -0.622 -0.347 -21.5 -216.7 167.2
C -2.230 -1.313 -1.079 120.4 492.0 -415.1
C -2.633 -0.783 -2.384 191.7 -127.0 425.0
C -2.063 0.387 -2.799 -89.4 134.9 -38.1
C -1.214 1.151 -2.012 87.9 -189.7 90.6
H 0.506 -3.612 2.689 -32.3 175.9 30.4
H -0.438 0.311 4.012 -132.5 107.6 264.2
H 0.121 1.986 2.449 -94.3 522.9 120.7
H 0.983 -0.336 0.690 33.7 161.2 35.0
H 3.923 1.446 0.066 384.7 160.2 48.7
H 3.648 0.097 -1.801 -167.7 -2.1 44.0
H 1.713 -0.195 -1.356 120.5 47.8 -15.8
H -0.980 -1.056 0.625 -11.9 40.4 -62.0
H -2.584 -2.175 -0.782 -176.0 -397.9 158.5
H -3.324 -1.370 -2.875 -126.0 -63.2 -140.6
H -2.477 0.839 -3.679 20.9 11.8 -51.9
H -0.815 2.087 -2.372 3.7 0.2 25.8

O=C=C(CCCl)c1ccncc1:

Energy above the relaxed shape: 92.0 kJ/mol

20
positions, forces
O 2.391 2.353 0.993 -1.6 -1.0 -1.1
C 1.463 1.683 0.812 -0.1 2.4 3.3
C 0.392 0.931 0.607 0.1 -19.5 15.2
C -0.670 0.901 1.681 10.9 217.8 22.4
C -0.617 -0.236 2.584 -151.7 -584.4 -412.3
Cl -2.008 -0.502 3.586 -47.8 46.6 78.5
C 0.287 0.159 -0.634 0.8 -5.8 -5.1
C 1.325 0.104 -1.573 -5.2 1.1 4.5
C 1.157 -0.633 -2.732 1.6 -1.7 -3.2
N 0.050 -1.323 -3.031 2.1 1.0 0.6
C -0.933 -1.270 -2.134 -1.8 0.7 0.6
C -0.871 -0.557 -0.941 0.5 1.0 -0.6
H -0.538 1.731 2.375 -4.4 74.2 -42.5
H -1.652 1.032 1.225 -0.4 -15.7 9.6
H 0.277 -0.488 3.042 158.1 32.9 128.9
H -0.704 -1.265 1.791 37.3 249.8 198.3
H 2.257 0.628 -1.405 2.1 0.5 -0.1
H 1.956 -0.677 -3.461 -1.6 0.2 1.1
H -1.829 -1.828 -2.376 0.6 0.4 0.4
H -1.722 -0.569 -0.276 0.6 -0.7 1.5

O=C(O)[C@H](O)/C=C/C(F)F:

Energy above the relaxed shape: 25.6 kJ/mol

16
positions, forces
O -2.621 0.865 -0.915 -459.8 131.2 144.0
C -1.602 0.553 -1.354 384.7 -176.2 16.6
O -0.897 1.221 -2.225 18.7 128.8 -158.5
C -0.836 -0.633 -0.811 124.6 -45.2 -63.2
O -1.590 -1.349 0.078 -140.6 -5.5 61.6
C 0.467 -0.187 -0.183 8.9 15.0 -52.9
C 0.773 -0.397 1.092 -13.3 -24.8 4.7
C 2.065 0.027 1.705 -2.9 -26.5 -23.6
F 2.817 0.733 0.846 46.4 8.6 -75.2
F 1.825 0.868 2.718 -37.7 42.0 103.6
H -1.437 1.987 -2.509 42.3 -40.0 14.9
H -0.571 -1.282 -1.668 -5.0 23.4 14.3
H -2.416 -0.840 0.196 36.5 -35.9 4.9
H 1.165 0.281 -0.874 -1.3 2.4 25.9
H 0.078 -0.914 1.747 10.1 12.3 -8.9
H 2.678 -0.789 2.093 -11.4 -9.6 -8.3

COC[C@H]1C[C@H]1c1ccco1:

Energy above the relaxed shape: 153.2 kJ/mol

23
positions, forces
C 0.994 2.853 0.336 292.0 122.8 199.7
O 1.395 1.500 0.280 20.5 58.2 -1.7
C 0.791 0.678 1.290 -202.3 120.8 -245.9
C 1.273 -0.685 1.042 -49.9 12.2 136.4
C 0.402 -1.798 1.551 185.6 -21.2 -58.2
C 0.591 -1.580 0.116 252.2 -285.8 -262.7
C -0.433 -1.150 -0.808 -149.7 0.7 27.0
C -0.565 -0.045 -1.595 -356.0 -276.3 20.8
C -1.933 -0.153 -2.160 44.2 166.8 -224.5
C -2.469 -1.298 -1.766 -81.5 -375.1 219.7
O -1.565 -1.972 -0.811 -45.4 220.9 -219.5
H -0.025 2.985 0.257 -234.7 3.3 -72.2
H 1.207 3.329 1.385 1.8 -85.6 -146.4
H 1.561 3.505 -0.395 -64.0 -114.3 59.6
H 0.986 1.078 2.245 55.0 30.2 130.8
H -0.353 0.776 1.131 144.8 -48.0 34.4
H 2.304 -0.861 1.169 96.4 11.6 6.0
H -0.508 -1.596 1.905 -328.9 123.1 127.5
H 0.821 -2.595 2.086 80.5 -107.3 11.0
H 1.320 -2.370 -0.382 -140.7 159.6 94.3
H 0.065 0.733 -1.718 190.7 199.6 -24.0
H -2.409 0.490 -2.995 95.5 -97.8 173.2
H -3.417 -1.963 -1.925 194.0 181.7 14.7

COC/C=C/C(=O)OCC(=O)O:

Energy above the relaxed shape: 30.9 kJ/mol

22
positions, forces
C -3.097 1.362 2.873 85.9 -20.2 -57.2
O -2.138 1.024 1.860 -50.3 -69.0 22.8
C -2.265 -0.351 1.500 7.4 30.3 -7.7
C -1.286 -0.734 0.436 69.1 230.4 26.8
C -0.376 0.142 -0.061 -45.8 -81.6 34.0
C 0.581 -0.326 -1.088 -61.9 138.1 68.7
O 0.603 -1.415 -1.559 34.4 -140.4 -71.9
O 1.392 0.687 -1.462 88.8 -13.2 -46.9
C 2.416 0.313 -2.417 -222.2 -234.7 133.0
C 3.466 -0.572 -1.771 -63.5 145.2 -243.2
O 3.590 -0.800 -0.637 17.0 -71.1 288.9
O 4.292 -0.976 -2.731 182.9 -146.7 29.5
H -2.943 2.396 3.111 6.2 40.5 7.2
H -2.942 0.763 3.756 9.5 -25.2 37.8
H -4.105 1.215 2.530 -51.2 -8.5 -29.7
H -3.280 -0.562 1.146 -8.1 8.4 -5.3
H -2.111 -1.010 2.364 5.9 12.5 14.2
H -1.314 -1.730 0.089 1.7 -93.0 -39.1
H -0.282 1.166 0.283 -18.0 -19.8 0.6
H 2.803 1.193 -2.763 112.2 208.6 -81.0
H 1.952 -0.255 -3.229 14.7 15.4 5.5
H 4.993 -1.533 -2.267 -114.6 94.0 -87.2

C[C@H](CC(N)=O)OC(=O)CC1CC1:

Energy above the relaxed shape: 17.4 kJ/mol

28
positions, forces
C -0.444 -0.004 -2.775 -0.9 -0.6 2.9
C 0.368 0.317 -1.546 0.0 0.3 -1.2
C 1.878 0.266 -1.809 -0.2 0.1 -1.0
C 2.414 1.656 -2.089 -1.7 -9.7 1.1
N 2.524 2.431 -0.980 -109.2 -439.2 56.2
O 2.702 2.041 -3.207 -0.5 1.0 3.4
O -0.002 -0.651 -0.535 1.2 1.1 2.4
C 0.324 -0.320 0.721 -0.9 0.8 -3.3
O 0.925 0.691 1.014 0.1 -0.5 0.1
C -0.180 -1.333 1.709 -0.2 -2.0 0.1
C -1.688 -1.291 1.794 0.8 1.3 2.0
C -2.348 -1.565 3.113 2.3 -0.9 0.5
C -2.329 -0.167 2.556 -4.5 0.7 -2.3
H -1.509 0.091 -2.574 1.0 -0.1 -0.6
H -0.235 -1.019 -3.109 -0.1 -0.4 0.0
H -0.169 0.685 -3.573 0.0 0.9 -1.2
H 0.099 1.298 -1.156 0.0 -0.8 0.1
H 2.096 -0.363 -2.668 0.0 -1.2 -0.3
H 2.384 -0.137 -0.934 -0.2 0.5 -0.5
H 2.141 2.113 -0.105 0.6 -5.0 -3.3
H 2.738 3.321 -1.094 111.0 453.5 -55.5
H 0.259 -1.092 2.675 0.1 0.0 0.3
H 0.155 -2.326 1.405 0.0 0.6 0.1
H -2.204 -1.634 0.910 -0.4 0.1 -1.2
H -1.705 -1.776 3.955 -1.0 0.3 -0.7
H -3.284 -2.100 3.110 -0.7 -0.1 -0.1
H -1.671 0.551 3.023 0.8 0.5 0.7
H -3.255 0.241 2.179 2.8 -1.1 1.4

C[S@](=O)C(=O)C(=O)CC#N:

Energy above the relaxed shape: 120.9 kJ/mol

15
positions, forces
C 1.433 -1.858 0.022 -284.4 -143.8 293.7
S -0.148 -1.465 0.993 54.4 20.1 -62.6
O -1.313 -1.491 0.042 44.2 12.1 38.0
C 0.352 0.385 1.168 -572.4 -311.7 -235.2
O 1.314 0.689 1.672 495.8 213.7 241.6
C -0.920 1.230 0.765 528.4 -247.7 -383.0
O -1.424 1.807 1.593 -389.8 343.9 522.6
C -1.191 1.362 -0.668 -211.1 18.8 -277.7
C -0.062 1.041 -1.582 -374.0 84.2 311.3
N 0.827 0.750 -2.205 312.1 -93.8 -224.9
H 1.258 -2.905 -0.042 56.0 -85.3 -42.9
H 2.180 -1.580 0.691 154.0 44.0 63.3
H 1.277 -1.353 -0.833 15.5 162.3 -293.6
H -1.536 2.425 -0.908 27.4 -143.2 45.2
H -2.062 0.609 -0.864 143.9 126.3 4.1